Conformers of C[C@@H]1CC[C@@](Cl)(C=O)[C@](C(=O)[N+](=O)[O-])(N(C)C)O1, computed (isolated molecules, atoms numbered as in the SMILES, hydrogens last, from a machine-learned potential, ±0.004 eV)

conformer	shape	ΔE (eV)
1	C4-C5-C7-O8 -111°; C5-C9-C10-O11 5°; C9-C10-N12-O13 -78°; C5-C9-N15-C16 -88°; C1 on C2 equatorial; Cl6 on C5 axial; C7 on C5 equatorial; C10 on C9 axial; N15 on C9 equatorial	0.000
2	C4-C5-C7-O8 99°; C5-C9-C10-O11 29°; C9-C10-N12-O13 -81°; C5-C9-N15-C16 -91°; C1 on C2 equatorial; Cl6 on C5 axial; C7 on C5 equatorial; C10 on C9 axial; N15 on C9 equatorial	0.000
3	C4-C5-C7-O8 93°; C5-C9-C10-O11 121°; C9-C10-N12-O13 51°; C5-C9-N15-C16 -65°	0.113